**Isomers of C10H16N4S (computed, gas phase, 298.15 K, ±3 kJ/mol)**

{"isomer": "c1n[nH]c(CN2CC[C@@H]3CCCS[C@H]32)n1", "delta_h_relative_to_the_lowest_isomer_listed_kj_per_mol": 0.0}
{"isomer": "C[C@@H](c1ncccn1)N1CC[C@H](CN)S1", "delta_h_relative_to_the_lowest_isomer_listed_kj_per_mol": 48.7}
{"isomer": "C[C@@H]1CCC[C@@H]2c3[nH]nnc3SC[C@@H]2N1", "delta_h_relative_to_the_lowest_isomer_listed_kj_per_mol": 61.3}
{"isomer": "C1C[C@@H]2CC[C@@H](Sc3nn[nH]n3)C[C@H]2C1", "delta_h_relative_to_the_lowest_isomer_listed_kj_per_mol": 63.1}
{"isomer": "C[C@@H]1CSCCN[C@@H]1/C=N/c1cc[nH]n1", "delta_h_relative_to_the_lowest_isomer_listed_kj_per_mol": 76.0}